# Calculated conformers (isolated molecules, atoms numbered as in the SMILES, hydrogens last, from a machine-learned potential, ±0.4 kJ/mol)

## NS(=O)(=O)c1cc(Cl)nnc1S

conformer,shape,relative energy (kJ/mol)
1,H13-N1-S2-O3 176°; N1-S2-C5-C6 114°; N10-C11-S12-H16 -14°,0.00
2,H13-N1-S2-O3 3°; N1-S2-C5-C6 -112°; N10-C11-S12-H16 11°,2.25
3,H13-N1-S2-O3 4°; N1-S2-C5-C6 -113°; N10-C11-S12-H16 -157°,7.11
4,H13-N1-S2-O3 -131°; N1-S2-C5-C6 -1°; N10-C11-S12-H16 -1°,12.69
5,H13-N1-S2-O3 4°; N1-S2-C5-C6 -8°; N10-C11-S12-H16 167°,14.45

## NS(=O)(=O)c1cc(F)cc(CO)n1

conformer,shape,relative energy (kJ/mol)
1,H14-N1-S2-O3 -129°; N1-S2-C5-C6 -120°; C9-C10-C11-O12 177°; C10-C11-O12-H20 8°; hydrogen bond O12-H···N13 2.01 Å,0.00
2,H14-N1-S2-O3 123°; N1-S2-C5-C6 119°; C9-C10-C11-O12 -2°; C10-C11-O12-H20 177°,3.37

## NS(=O)(=O)c1cc(NC(=O)c2nncs2)ccc1NO

conformer,shape,relative energy (kJ/mol)
1,H21-N1-S2-O3 46°; N1-S2-C5-C6 113°; C6-C7-N8-C9 -174°; C7-N8-C9-O10 -1°; N8-C9-C11-N12 0°; hydrogen bond N19-H···O4 2.12 Å,0.00
2,H21-N1-S2-O3 2°; N1-S2-C5-C6 -107°; C6-C7-N8-C9 180°; C7-N8-C9-O10 1°; N8-C9-C11-N12 0°; hydrogen bond N19-H···O3 2.08 Å,6.06
3,H21-N1-S2-O3 -3°; N1-S2-C5-C6 -105°; C6-C7-N8-C9 10°; C7-N8-C9-O10 -2°; N8-C9-C11-N12 0°; hydrogen bond N19-H···O4 2.04 Å,8.23
4,H21-N1-S2-O3 163°; N1-S2-C5-C6 -116°; C6-C7-N8-C9 177°; C7-N8-C9-O10 1°; N8-C9-C11-N12 0°; hydrogen bond O20-H···O4 1.95 Å,9.46
5,H21-N1-S2-O3 -28°; N1-S2-C5-C6 -127°; C6-C7-N8-C9 180°; C7-N8-C9-O10 -1°; N8-C9-C11-N12 0°,14.31

## NS(=O)(=O)c1cc(NO)c[nH]1

conformer,shape,relative energy (kJ/mol)
1,H12-N1-S2-O3 -48°; N1-S2-C5-C6 -82°; C6-C7-N8-O9 172°; C7-N8-O9-H16 122°,0.00
2,H12-N1-S2-O3 -3°; N1-S2-C5-C6 -86°; C6-C7-N8-O9 -165°; C7-N8-O9-H16 -124°,1.04
3,H12-N1-S2-O3 -12°; N1-S2-C5-C6 -89°; C6-C7-N8-O9 169°; C7-N8-O9-H16 123°,1.26
4,H12-N1-S2-O3 -180°; N1-S2-C5-C6 -81°; C6-C7-N8-O9 69°; C7-N8-O9-H16 -127°,2.36
5,H12-N1-S2-O3 -123°; N1-S2-C5-C6 86°; C6-C7-N8-O9 76°; C7-N8-O9-H16 -125°,4.97

## NS(=O)(=O)c1cc(NO)cc2ccncc12

conformer,shape,relative energy (kJ/mol)
1,H17-N1-S2-O3 -7°; N1-S2-C5-C6 -116°; C6-C7-N8-O9 -163°; C7-N8-O9-H21 -123°,0.00
2,H17-N1-S2-O3 -180°; N1-S2-C5-C6 -113°; C6-C7-N8-O9 161°; C7-N8-O9-H21 122°,0.19
3,H17-N1-S2-O3 -141°; N1-S2-C5-C6 -116°; C6-C7-N8-O9 -37°; C7-N8-O9-H21 124°,4.96
4,H17-N1-S2-O3 -180°; N1-S2-C5-C6 -113°; C6-C7-N8-O9 -36°; C7-N8-O9-H21 123°,5.15
5,H17-N1-S2-O3 132°; N1-S2-C5-C6 0°; C6-C7-N8-O9 36°; C7-N8-O9-H21 -125°,9.70

## NS(=O)(=O)c1cc(S(=O)(=O)c2nnn[nH]2)c2ccncc2c1

conformer,shape,relative energy (kJ/mol)
1,H23-N1-S2-O3 -123°; N1-S2-C5-C6 -73°; C6-C7-S8-O9 2°; C7-S8-C11-N12 -74°,0.00
2,H23-N1-S2-O3 15°; N1-S2-C5-C6 -70°; C6-C7-S8-O9 -138°; C7-S8-C11-N12 70°,1.84